Calculated conformers (gas phase, atoms numbered as in the SMILES, hydrogens last, from a machine-learned potential, ±0.1 kcal/mol)

**C(=N\c1scc2c1CCCC2)/c1nc[nH]n1**

conformer  shape                                   ΔE (kcal/mol)
1          C1-N2-C3-S4 -4°; N2-C1-C12-N13 0°       0.00
2          C1-N2-C3-S4 5°; N2-C1-C12-N13 -180°     0.37
3          C1-N2-C3-S4 -153°; N2-C1-C12-N13 -176°  3.22

**C(=N/c1snc2ccccc12)/Nc1ccccc1**

conformer  shape                                                       ΔE (kcal/mol)
1          C1-N2-C3-S4 -24°; N2-C1-N12-C13 -178°; C1-N12-C13-C14 -36°  0.00
2          C1-N2-C3-S4 125°; N2-C1-N12-C13 180°; C1-N12-C13-C14 165°   0.07
3          C1-N2-C3-S4 126°; N2-C1-N12-C13 -16°; C1-N12-C13-C14 -47°   3.30

**C(=N\c1snc2ccccc12)/Nc1ccccc1**

conformer  shape                                                       ΔE (kcal/mol)
1          C1-N2-C3-S4 31°; N2-C1-N12-C13 -175°; C1-N12-C13-C14 -173°  0.00
2          C1-N2-C3-S4 32°; N2-C1-N12-C13 -176°; C1-N12-C13-C14 179°   0.06
3          C1-N2-C3-S4 37°; N2-C1-N12-C13 0°; C1-N12-C13-C14 9°        0.11
4          C1-N2-C3-S4 134°; N2-C1-N12-C13 -3°; C1-N12-C13-C14 -180°   1.17

**C(/C=C/[C@@H]1CC[C@@H]2CSCC[C@@H]21)=C\c1ncco1**

conformer  shape                                                      ΔE (kcal/mol)
1          C13-C1-C2-C3 179°; C2-C3-C4-C5 -128°; C1-C13-C14-N15 179°  0.00
2          C13-C1-C2-C3 -180°; C2-C3-C4-C5 -1°; C1-C13-C14-N15 180°   0.51
3          C13-C1-C2-C3 -180°; C2-C3-C4-C5 0°; C1-C13-C14-N15 -180°   0.53
4          C13-C1-C2-C3 -179°; C2-C3-C4-C5 -125°; C1-C13-C14-N15 1°   0.57
5          C13-C1-C2-C3 -179°; C2-C3-C4-C5 -2°; C1-C13-C14-N15 -179°  0.90

**C(C[C@@H]1CC[C@@H]2CCC[C@@H]2CCN1)C[C@@H]1C[C@@H]2CCCC[C@@H]2CO1**

conformer  shape                                                                                                                                                                              ΔE (kcal/mol)
1          C14-C1-C2-C3 -177°; C1-C2-C3-C4 -69°; C2-C1-C14-C15 -56°; C1-C14-C15-C16 -49°; C14 on C15 axial; C18 on C17 axial; C21 on C22 equatorial; C16 on C17 equatorial; C23 on C22 axial  0.00
2          C14-C1-C2-C3 177°; C1-C2-C3-C4 58°; C2-C1-C14-C15 -61°; C1-C14-C15-C16 -47°; C14 on C15 axial; C18 on C17 axial; C21 on C22 equatorial; C16 on C17 equatorial; C23 on C22 axial    0.55
3          C14-C1-C2-C3 -61°; C1-C2-C3-C4 -53°; C2-C1-C14-C15 177°; C1-C14-C15-C16 -76°                                                                                                       1.67
4          C14-C1-C2-C3 180°; C1-C2-C3-C4 -61°; C2-C1-C14-C15 57°; C1-C14-C15-C16 174°                                                                                                        1.74
5          C14-C1-C2-C3 54°; C1-C2-C3-C4 178°; C2-C1-C14-C15 55°; C1-C14-C15-C16 179°                                                                                                         2.99

**C(C[C@@H]1CC[C@@H]2CCC[C@@H]2CCN1)C[C@H]1C[C@H]2CCCC[C@H]2CO1**

conformer  shape                                                                                                                                                                                    ΔE (kcal/mol)
1          C14-C1-C2-C3 58°; C1-C2-C3-C4 178°; C2-C1-C14-C15 180°; C1-C14-C15-C16 175°; C14 on C15 equatorial; C18 on C17 equatorial; C21 on C22 axial; C16 on C17 axial; C23 on C22 equatorial     0.00
2          C14-C1-C2-C3 -56°; C1-C2-C3-C4 -63°; C2-C1-C14-C15 -53°; C1-C14-C15-C16 -179°; C14 on C15 equatorial; C18 on C17 equatorial; C21 on C22 axial; C16 on C17 axial; C23 on C22 equatorial   0.99
3          C14-C1-C2-C3 178°; C1-C2-C3-C4 -71°; C2-C1-C14-C15 -179°; C1-C14-C15-C16 -65°; C14 on C15 equatorial; C18 on C17 equatorial; C21 on C22 axial; C16 on C17 axial; C23 on C22 equatorial   1.63
4          C14-C1-C2-C3 -58°; C1-C2-C3-C4 -53°; C2-C1-C14-C15 -172°; C1-C14-C15-C16 -63°; C14 on C15 equatorial; C18 on C17 equatorial; C21 on C22 axial; C16 on C17 axial; C23 on C22 equatorial   1.78
5          C14-C1-C2-C3 -88°; C1-C2-C3-C4 -169°; C2-C1-C14-C15 -170°; C1-C14-C15-C16 -61°; C14 on C15 equatorial; C18 on C17 equatorial; C21 on C22 axial; C16 on C17 axial; C23 on C22 equatorial  1.83